**Enthalpies of isomers of C13H20N2O2, calculated (gas phase, 298.15 K, ±0.3 kcal/mol)**

isomer: relative enthalpy (kcal/mol)
- CO[C@@H]1CC[C@H](C(C)=O)[C@H]1NCc1cc[nH]c1: 0.0
- CO[C@@H]1CC[C@@H](C(C)=O)[C@@H]1NCc1cc[nH]c1: 0.6
- CO[C@@H]1CC[C@@H](C(C)=O)[C@H]1NCc1cc[nH]c1: 1.5
- CO[C@@H]1CC[C@H](C(C)=O)[C@@H]1NCc1cc[nH]c1: 3.5